## Geometry (calculated, gas phase, Å, at the energy minimum)

17
C5H10O2
H 3.0408 0.5951 0.0782
H -0.4984 0.9687 0.8366
C 2.0661 0.6542 0.5535
C -1.6581 0.4120 -1.5909
O 1.9177 -0.4152 1.4646
H 1.9433 1.6083 1.0816
H -0.8697 0.7944 -2.2358
H -2.4045 -0.0763 -2.2146
O 1.0686 0.5045 -0.4147
H -2.1336 1.2615 -1.1006
C -1.0868 -0.5552 -0.5656
H 0.0790 -0.7628 2.3517
C 0.5600 -0.8408 1.3771
H -1.8857 -0.9586 0.0613
H 0.5370 -1.8785 1.0410
C -0.0672 0.0897 0.3393
H -0.6084 -1.4010 -1.0626

Structure: CC[C@H]1COCO1

22
C11H9ClS
C 0.9779 -0.8418 3.7321
C -1.7199 0.5298 -2.7778
H 2.1487 1.0293 -0.0020
H -1.0464 -0.2088 1.1701
Cl 1.3511 -1.2489 5.3519
H 0.0955 2.3183 -0.5419
C -0.2277 1.4749 -1.1389
H -2.5517 0.6369 -3.4594
C 1.0959 -0.2539 1.3354
C 1.5758 0.1004 -0.0464
H -1.1718 -0.8375 3.7389
C -0.2583 -0.7032 3.1825
H -1.8077 2.5639 -2.0952
C 0.4386 0.2564 -1.0190
S 2.2382 -0.5671 2.5937
H 2.2584 -0.6735 -0.4029
H -1.3794 -1.5346 -3.2584
C 0.0097 -0.8238 -1.7874
H 0.5183 -1.7753 -1.6980
C -1.3010 1.6128 -2.0121
C -1.0612 -0.6895 -2.6644
C -0.1829 -0.3648 1.7990

Structure: Clc1ccc(Cc2ccccc2)s1